# Computed conformers (isolated molecules, atoms numbered as in the SMILES, hydrogens last, from a machine-learned potential, ±0.4 kJ/mol)

## C#C[C@]1(O)[C@H]([N+](=O)[O-])[C@@H](Cl)CCCC[C@H]1N

conformer,shape,energy above the lowest (kJ/mol)
1,C2-C3-O4-H18 84°; C3-C5-N6-O7 -72°; C14-C15-N16-H30 -45°; hydrogen bond O4-H···N16 1.96 Å,0.0
2,C2-C3-O4-H18 -82°; C3-C5-N6-O7 -97°; C14-C15-N16-H30 -178°; hydrogen bond O4-H···O8 1.94 Å,5.7
3,C2-C3-O4-H18 -47°; C3-C5-N6-O7 -61°; C14-C15-N16-H30 -165°; hydrogen bond O4-H···O7 2.29 Å,6.0
4,C2-C3-O4-H18 -45°; C3-C5-N6-O7 -63°; C14-C15-N16-H30 59°,10.3

## C#C[C@@]1(O)[C@H]([N+](=O)[O-])[C@H](Cl)CCCC[C@H]1N

conformer,shape,energy above the lowest (kJ/mol)
1,C2-C3-O4-H18 66°; C3-C5-N6-O7 151°; C14-C15-N16-H30 62°; hydrogen bond O4-H···O8 2.02 Å,0.0
2,C2-C3-O4-H18 -85°; C3-C5-N6-O7 113°; C14-C15-N16-H30 -73°; hydrogen bond O4-H···N16 1.91 Å,5.9
3,C2-C3-O4-H18 64°; C3-C5-N6-O7 149°; C14-C15-N16-H30 -62°; hydrogen bond O4-H···O8 2.00 Å,9.8
4,C2-C3-O4-H18 69°; C3-C5-N6-O7 -60°; C14-C15-N16-H30 -44°; hydrogen bond O4-H···O7 1.96 Å,11.8

## C#C[C@]1(O)[C@H]([Si](C)(C)C)CCCN1CC

conformer,shape,energy above the lowest (kJ/mol)
1,C2-C3-O4-H17 168°; C3-C5-Si6-C7 33°; C12-N13-C14-C15 83°; C2 on C3 axial; O4 on C3 equatorial; Si6 on C5 equatorial; C14 on N13 equatorial,0.0
2,C2-C3-O4-H17 168°; C3-C5-Si6-C7 -126°; C12-N13-C14-C15 82°; C2 on C3 axial; O4 on C3 equatorial; Si6 on C5 equatorial; C14 on N13 equatorial,5.5
3,C2-C3-O4-H17 49°; C3-C5-Si6-C7 -31°; C12-N13-C14-C15 -79°; C2 on C3 equatorial; O4 on C3 axial; Si6 on C5 axial; C14 on N13 equatorial,7.8
4,C2-C3-O4-H17 -49°; C3-C5-Si6-C7 -152°; C12-N13-C14-C15 -81°; C2 on C3 equatorial; O4 on C3 axial; Si6 on C5 axial; C14 on N13 equatorial,9.5
5,C2-C3-O4-H17 174°; C3-C5-Si6-C7 30°; C12-N13-C14-C15 -53°; C2 on C3 axial; O4 on C3 equatorial; Si6 on C5 equatorial; C14 on N13 equatorial,11.8

## C#C[C@]1(O)[C@@H]([Si](C)(C)C)CCCN1CC

conformer,shape,energy above the lowest (kJ/mol)
1,C2-C3-O4-H17 54°; C3-C5-Si6-C7 -158°; C12-N13-C14-C15 -82°; C2 on C3 equatorial; O4 on C3 axial; Si6 on C5 equatorial; C14 on N13 equatorial,0.0
2,C2-C3-O4-H17 19°; C3-C5-Si6-C7 157°; C12-N13-C14-C15 76°; C2 on C3 axial; O4 on C3 equatorial; Si6 on C5 axial; C14 on N13 equatorial,0.7
3,C2-C3-O4-H17 35°; C3-C5-Si6-C7 -85°; C12-N13-C14-C15 129°; C2 on C3 axial; O4 on C3 equatorial; Si6 on C5 axial; C14 on N13 equatorial,5.5
4,C2-C3-O4-H17 30°; C3-C5-Si6-C7 -86°; C12-N13-C14-C15 -62°; C2 on C3 axial; O4 on C3 equatorial; Si6 on C5 axial; C14 on N13 equatorial,9.5

## C#C[C@]1(O)C[C@H](B(O)O)[C@H]2S[C@H]2S1

conformer,shape,energy above the lowest (kJ/mol)
1,C2-C3-O4-H15 70°; C5-C6-B7-O8 -107°; C6-B7-O8-H19 179°; C6-B7-O9-H20 4°,0.0
2,C2-C3-O4-H15 161°; C5-C6-B7-O8 4°; C6-B7-O8-H19 178°; C6-B7-O9-H20 -2°,0.5
3,C2-C3-O4-H15 68°; C5-C6-B7-O8 9°; C6-B7-O8-H19 -2°; C6-B7-O9-H20 -1°,12.0
4,C2-C3-O4-H15 162°; C5-C6-B7-O8 -91°; C6-B7-O8-H19 0°; C6-B7-O9-H20 4°,12.4
5,C2-C3-O4-H15 46°; C5-C6-B7-O8 44°; C6-B7-O8-H19 178°; C6-B7-O9-H20 -178°,15.5

## C#C[C@]1(O)C[C@H](B(O)O)[C@@H]2S[C@@H]2S1

conformer,shape,energy above the lowest (kJ/mol)
1,C2-C3-O4-H15 57°; C5-C6-B7-O8 -122°; C6-B7-O8-H19 6°; C6-B7-O9-H20 -179°,0.0
2,C2-C3-O4-H15 58°; C5-C6-B7-O8 103°; C6-B7-O8-H19 3°; C6-B7-O9-H20 -3°,10.1
3,C2-C3-O4-H15 60°; C5-C6-B7-O8 14°; C6-B7-O8-H19 178°; C6-B7-O9-H20 -180°,12.9